Bonds broken and formed (calculated, gas phase, 298.15 K, bond dissociation enthalpies in kJ/mol, from a machine-learned potential, ±2 kJ/mol):

CC1C=CCCC1C + BrBr -> CBr + CC1C=CCCC1Br; broken C-C in CC1C=CCCC1C 372, Br-Br in BrBr 192; formed C-Br in CBr 294, C-Br in CC1C=CCCC1Br 302; ΔH 564 - 596 = -32 kJ/mol

CC(=O)n1cnnn1 + Cl -> CC(=O)Cl + c1nnn[nH]1; broken C-N in CC(=O)n1cnnn1 410, Cl-H in Cl 431; formed C-Cl in CC(=O)Cl 352, N-H in c1nnn[nH]1 467; ΔH 841 - 819 = 22 kJ/mol